Distorted molecules, calculated positions (nm) and forces (kJ/mol/nm, ±9). Atoms in the order of the SMILES, hydrogens last

# CO/C(C)=C/SC

Energy above the relaxed shape: 515.7 kJ/mol

Positions:
C1 -0.0690 -0.1132 0.2164
O2 -0.1391 -0.1028 0.0945
C3 -0.0830 -0.0218 0.0055
C4 -0.1900 -0.0106 -0.1260
C5 0.0237 0.0629 0.0187
S6 0.0661 0.1695 -0.0901
C7 0.2291 0.1127 -0.1503
H8 -0.1297 -0.1983 0.2706
H9 -0.0435 -0.0355 0.2720
H10 0.0351 -0.1642 0.1847
H11 -0.1804 -0.1290 -0.1471
H12 -0.1402 0.0494 -0.1923
H13 -0.2635 0.0278 -0.0863
H14 0.0698 0.0474 0.1257
H15 0.3067 0.0941 -0.0375
H16 0.2352 0.0326 -0.1831
H17 0.2849 0.1994 -0.1980

Forces:
C1 646 -8133 -2153
O2 101 970 611
C3 -1934 2185 -3272
C4 9762 -7877 473
C5 -1460 -5384 5981
S6 2045 3574 -3817
C7 2130 13413 9346
H8 1303 1954 -539
H9 183 3816 2067
H10 -1884 906 998
H11 -1266 2830 -216
H12 830 1076 -1934
H13 -7703 3044 3388
H14 -132 847 -2133
H15 -2137 659 -2929
H16 472 -12545 -6061
H17 -954 -1335 188

# CN(C)[C@H]1C=C[C@@H](N)C=C1

Energy above the relaxed shape: 39.5 kJ/mol

Positions:
C1 -0.1286 0.1425 0.0725
N2 -0.1486 -0.0007 0.1078
C3 -0.1546 -0.0177 0.2479
C4 -0.0493 -0.0867 0.0412
C5 -0.0719 -0.0906 -0.1065
C6 0.0193 -0.0741 -0.1976
C7 0.1638 -0.0383 -0.1675
N8 0.2110 0.0887 -0.2267
C9 0.1924 -0.0264 -0.0185
C10 0.0941 -0.0523 0.0754
H11 -0.2181 0.1980 0.1075
H12 -0.0394 0.1817 0.1134
H13 -0.1295 0.1511 -0.0351
H14 -0.0613 0.0200 0.3023
H15 -0.1664 -0.1205 0.2789
H16 -0.2349 0.0377 0.2887
H17 -0.0689 -0.1870 0.0838
H18 -0.1755 -0.1125 -0.1340
H19 -0.0051 -0.0774 -0.3028
H20 0.2306 -0.1152 -0.2103
H21 0.1488 0.1617 -0.1975
H22 0.2011 0.0825 -0.3243
H23 0.2878 -0.0071 0.0156
H24 0.1226 -0.0462 0.1820

Forces:
C1 -2104 -1137 8
N2 80 803 -1508
C3 1891 194 1340
C4 522 -290 739
C5 -2032 -511 1272
C6 2019 731 -1037
C7 693 184 652
N8 -74 -477 860
C9 -4055 -1570 604
C10 1661 558 -953
H11 643 -209 23
H12 1017 585 491
H13 230 39 -299
H14 -757 -312 -468
H15 -95 -412 -218
H16 -918 581 314
H17 20 210 -301
H18 300 114 -6
H19 -115 -111 -118
H20 -271 123 187
H21 -244 397 215
H22 -4 20 -1449
H23 1873 518 307
H24 -279 -32 -654

# OCCc1cc(-c2cccs2)n[nH]1

Energy above the relaxed shape: 680.6 kJ/mol

Positions:
O1 0.0588 -0.1777 0.3451
C2 -0.0517 -0.0932 0.3533
C3 -0.0036 0.0312 0.2692
C4 0.0196 0.0186 0.1342
C5 -0.0240 0.0819 0.0166
C6 0.0249 0.0052 -0.0963
C7 0.0063 0.0396 -0.2280
C8 -0.0542 0.1336 -0.2788
C9 -0.0476 0.1407 -0.4410
C10 0.0253 0.0333 -0.4612
S11 0.0980 -0.0729 -0.3420
N12 0.1069 -0.0884 -0.0296
N13 0.0981 -0.1128 0.0925
H14 0.0324 -0.2524 0.3941
H15 -0.1348 -0.1458 0.3082
H16 -0.0901 -0.0712 0.4461
H17 -0.0886 0.0886 0.3114
H18 0.0880 0.0643 0.3185
H19 -0.0840 0.1457 0.0231
H20 -0.1097 0.2058 -0.2410
H21 -0.1085 0.2040 -0.4991
H22 0.0679 0.0063 -0.5719
H23 0.1473 -0.1672 0.1554

Forces:
O1 819 -196 704
C2 1134 -21 -4296
C3 -2491 401 6070
C4 221 -2945 -3658
C5 8731 -10950 1173
C6 1543 -799 8525
C7 5398 -7139 1212
C8 -2487 4131 -8080
C9 -4 -1222 5750
C10 3340 -2522 -6214
S11 -1978 2499 43
N12 1268 -2649 -8829
N13 -5380 8552 686
H14 205 -1674 707
H15 -445 183 -788
H16 154 926 2525
H17 530 1287 -1301
H18 -112 147 400
H19 -8430 9505 515
H20 -2169 2814 2369
H21 -82 498 -689
H22 -1294 487 2462
H23 1530 -1310 715

# CC(=O)CC(=O)N(C)CS(C)(=O)=O

Energy above the relaxed shape: 46.9 kJ/mol

Positions:
C1 0.2121 -0.0804 0.2970
C2 0.1237 -0.0373 0.1839
O3 0.1108 0.0761 0.1492
C4 0.0613 -0.1548 0.1035
C5 -0.0560 -0.1052 0.0235
O6 -0.1689 -0.1049 0.0708
N7 -0.0285 -0.0576 -0.1054
C8 0.1106 -0.0457 -0.1589
C9 -0.1344 -0.0083 -0.1854
S10 -0.1566 0.1643 -0.1793
C11 -0.1718 0.2104 -0.0151
O12 -0.0281 0.2231 -0.2309
O13 -0.2764 0.1955 -0.2550
H14 0.2680 0.0039 0.3336
H15 0.1488 -0.1208 0.3736
H16 0.2800 -0.1624 0.2709
H17 0.0208 -0.2279 0.1709
H18 0.1384 -0.2031 0.0464
H19 0.1739 0.0012 -0.0889
H20 0.1467 -0.1451 -0.1793
H21 0.1048 0.0155 -0.2466
H22 -0.1214 -0.0329 -0.2910
H23 -0.2317 -0.0497 -0.1440
H24 -0.2564 0.1585 0.0313
H25 -0.1876 0.3151 -0.0103
H26 -0.0811 0.1803 0.0403

Forces:
C1 156 -151 -170
C2 655 -1876 -578
O3 -354 1083 -111
C4 -460 940 451
C5 -211 500 -1323
O6 441 37 -251
N7 1107 -321 1100
C8 -1636 -768 222
C9 -1828 -1471 1010
S10 2321 2823 -3522
C11 10 -1376 1750
O12 -2415 -1162 1274
O13 541 -393 867
H14 147 234 208
H15 -335 -98 594
H16 -170 242 -252
H17 -97 -332 459
H18 419 -64 -353
H19 621 632 772
H20 261 -253 -336
H21 98 164 -405
H22 -123 108 81
H23 1045 220 -680
H24 81 86 -250
H25 -7 932 -182
H26 -268 266 -372

# COCC[C@@H](O)[C@H](O)Cl

Energy above the relaxed shape: 525.9 kJ/mol

Positions:
C1 -0.1071 0.2721 -0.0599
O2 -0.0681 0.1456 0.0067
C3 0.0646 0.1201 0.0150
C4 0.0977 -0.0183 0.0572
C5 0.0687 -0.1528 -0.0236
O6 0.1570 -0.2495 0.0472
C7 -0.0733 -0.1894 -0.0233
O8 -0.1491 -0.1223 -0.0926
Cl9 -0.1370 -0.2191 0.1456
H10 -0.0711 0.3294 -0.0008
H11 -0.0835 0.2530 -0.1677
H12 -0.2171 0.2616 -0.0522
H13 0.0980 0.1128 -0.1071
H14 0.1060 0.1888 0.0532
H15 0.2150 -0.0087 0.0829
H16 0.0509 -0.0129 0.1651
H17 0.1111 -0.1285 -0.1182
H18 0.1177 -0.2710 0.1452
H19 -0.0719 -0.2804 -0.0557
H20 -0.1379 -0.0203 -0.0582

Forces:
C1 -4974 -10303 -6247
O2 -3157 -577 231
C3 -3662 -9037 -10975
C4 1585 670 4142
C5 3017 2498 4778
O6 -2210 -326 1650
C7 3589 -1446 4065
O8 -4153 8290 -2679
Cl9 45 130 753
H10 4357 8257 5718
H11 433 1268 939
H12 597 727 -8
H13 -26 847 2403
H14 6153 8649 5419
H15 -2405 -695 -836
H16 674 -1210 -1598
H17 35 -766 -1050
H18 942 1086 -3625
H19 -248 -5568 -1825
H20 -593 -2497 -1253

# N#CCN[C@@H](CC(=O)O)C(=O)O

Energy above the relaxed shape: 980.1 kJ/mol

Positions:
N1 -0.3313 0.0383 -0.1818
C2 -0.2135 0.0462 -0.2005
C3 -0.0892 0.0305 -0.2139
N4 0.0229 0.0373 -0.1020
C5 -0.0166 -0.0424 0.0130
C6 0.1201 -0.0979 0.0717
C7 0.1855 -0.0012 0.1266
O8 0.1581 0.1128 0.1498
O9 0.3325 -0.0262 0.1563
C10 -0.0979 0.0128 0.1087
O11 -0.1445 -0.0625 0.2258
O12 -0.1569 0.1207 0.0780
H13 -0.0604 -0.0722 -0.2671
H14 -0.0459 0.1099 -0.2771
H15 0.0020 0.1390 -0.0589
H16 -0.0747 -0.1404 -0.0459
H17 0.1719 -0.1598 -0.0157
H18 0.0868 -0.1708 0.1359
H19 0.3675 0.0255 0.1892
H20 -0.2208 0.1479 0.1725

Forces:
N1 3281 601 -658
C2 -13379 61 2701
C3 13075 -2103 -2575
N4 -3313 3841 845
C5 3107 -5573 -4853
C6 -4965 -6779 -6833
C7 9931 7848 4632
O8 -1717 141 -90
O9 -18907 -26603 -16729
C10 -5713 -4188 9015
O11 3064 4160 -6094
O12 -3034 3204 3710
H13 -833 1962 874
H14 -288 -402 -337
H15 1209 -2175 -1581
H16 1335 2243 2277
H17 -631 1671 1865
H18 -245 -1710 2013
H19 15511 25195 15607
H20 2511 -1398 -3788

# FC(F)(F)c1ccc(C2=CCC[C@@H]2Cl)cc1

Energy above the relaxed shape: 527.0 kJ/mol

Positions:
F1 0.2198 0.1580 -0.4419
C2 0.2544 0.2150 -0.2941
F3 0.3854 0.1707 -0.2775
F4 0.2385 0.3396 -0.2968
C5 0.1645 0.1378 -0.2005
C6 0.2026 0.0206 -0.1581
C7 0.1198 -0.0367 -0.0432
C8 0.0009 0.0226 -0.0140
C9 -0.0885 -0.0422 0.0864
C10 -0.1865 0.0011 0.1739
C11 -0.2419 -0.0911 0.2549
C12 -0.1989 -0.2365 0.2066
C13 -0.0505 -0.1913 0.1359
Cl14 0.0718 -0.2078 0.2601
C15 -0.0317 0.1434 -0.0619
C16 0.0425 0.2052 -0.1536
H17 0.2983 -0.0251 -0.1932
H18 0.1434 -0.1421 -0.0032
H19 -0.2180 0.1051 0.1414
H20 -0.2109 -0.0713 0.3602
H21 -0.3518 -0.0971 0.2444
H22 -0.1849 -0.3045 0.2732
H23 -0.2522 -0.2668 0.1359
H24 -0.0327 -0.2669 0.0614
H25 -0.1231 0.1952 -0.0246
H26 0.0244 0.2861 -0.1834

Forces:
F1 901 1735 3376
C2 189 -5550 -2513
F3 -1878 1715 -557
F4 479 1604 -279
C5 -1721 4517 -1158
C6 180 -4043 3842
C7 2307 -1886 -2955
C8 -574 -2597 2904
C9 1055 -2537 2332
C10 3567 4865 -7329
C11 -3198 -4917 3755
C12 6404 8656 757
C13 -3841 -30 228
Cl14 633 359 230
C15 -2557 2777 -123
C16 5162 -11076 2514
H17 -1133 259 536
H18 -173 1995 -633
H19 -259 -1100 1437
H20 -571 -399 -389
H21 234 654 675
H22 855 -3767 4242
H23 -4596 -2219 -5781
H24 440 161 -500
H25 706 -508 -374
H26 -2608 11333 -4240

# COc1ccc(CO[P@@](C)(=O)OC)cc1

Energy above the relaxed shape: 66.8 kJ/mol

Positions:
C1 0.1563 -0.1586 -0.4101
O2 0.2205 -0.0873 -0.3014
C3 0.1605 -0.1002 -0.1820
C4 0.2199 -0.0286 -0.0814
C5 0.1571 -0.0314 0.0518
C6 0.0485 -0.1028 0.0743
C7 -0.0201 -0.1014 0.2125
O8 -0.1376 -0.0152 0.2163
P9 -0.1232 0.1395 0.2100
C10 -0.2593 0.1966 0.3141
O11 0.0072 0.1863 0.2455
O12 -0.1748 0.1875 0.0676
C13 -0.0836 0.2004 -0.0380
C14 -0.0165 -0.1708 -0.0304
C15 0.0402 -0.1684 -0.1572
H16 0.2197 -0.1382 -0.4952
H17 0.1519 -0.2698 -0.3938
H18 0.0569 -0.1199 -0.4270
H19 0.3134 0.0321 -0.0965
H20 0.2077 0.0252 0.1309
H21 0.0510 -0.0566 0.2858
H22 -0.0556 -0.1979 0.2393
H23 -0.2420 0.1586 0.4179
H24 -0.2678 0.3021 0.3118
H25 -0.3551 0.1460 0.2748
H26 -0.0566 0.1063 -0.0836
H27 0.0095 0.2491 -0.0025
H28 -0.1291 0.2644 -0.1114
H29 -0.1067 -0.2250 -0.0106
H30 -0.0115 -0.2228 -0.2341

Forces:
C1 791 -430 505
O2 -537 -1115 -1408
C3 -194 627 342
C4 1 758 2882
C5 4191 1729 -2304
C6 -3640 -1413 1522
C7 1280 1711 -477
O8 -154 -1418 -313
P9 -2338 779 48
C10 -874 -2580 -135
O11 2254 769 491
O12 -478 -396 616
C13 1332 775 -223
C14 1209 421 -249
C15 -519 -475 176
H16 -29 -22 -181
H17 92 1027 73
H18 -268 85 -35
H19 -1167 -818 14
H20 -398 -205 -263
H21 -444 -723 -371
H22 -194 -643 342
H23 -106 430 -836
H24 -82 876 -23
H25 1309 911 613
H26 -106 -383 -12
H27 -472 -271 -176
H28 -211 178 -293
H29 -333 -176 -60
H30 85 -7 -264